Conformers, computed (isolated molecules, atoms numbered as in the SMILES, hydrogens last, from a machine-learned potential, ±0.1 kcal/mol)

**NNc1cncc(Br)c1NCCC=O**

| conformer | shape | energy above the lowest (kcal/mol) |
| --- | --- | --- |
| 1 | H15-N1-N2-C3 33°; N1-N2-C3-C4 23°; C7-C9-N10-C11 113°; C9-N10-C11-C12 -71°; N10-C11-C12-C13 -69° | 0.00 |
| 2 | H15-N1-N2-C3 90°; N1-N2-C3-C4 21°; C7-C9-N10-C11 107°; C9-N10-C11-C12 166°; N10-C11-C12-C13 64°; hydrogen bond N10-H···O14 2.29 Å | 1.52 |
| 3 | H15-N1-N2-C3 151°; N1-N2-C3-C4 -20°; C7-C9-N10-C11 -103°; C9-N10-C11-C12 -174°; N10-C11-C12-C13 62° | 2.93 |
| 4 | H15-N1-N2-C3 -151°; N1-N2-C3-C4 24°; C7-C9-N10-C11 84°; C9-N10-C11-C12 63°; N10-C11-C12-C13 70° | 3.12 |
| 5 | H15-N1-N2-C3 -89°; N1-N2-C3-C4 -20°; C7-C9-N10-C11 -111°; C9-N10-C11-C12 60°; N10-C11-C12-C13 -72° | 3.54 |

**N#C[C@@H](O)C(=O)OCCl**

| conformer | shape | energy above the lowest (kcal/mol) |
| --- | --- | --- |
| 1 | C2-C3-O4-H11 108°; C2-C3-C5-O6 -117°; C3-C5-O7-C8 179°; C5-O7-C8-Cl9 -84°; hydrogen bond O4-H···O6 2.09 Å | 0.00 |
| 2 | C2-C3-O4-H11 99°; C2-C3-C5-O6 -111°; C3-C5-O7-C8 -174°; C5-O7-C8-Cl9 82°; hydrogen bond O4-H···O6 2.14 Å | 0.34 |
| 3 | C2-C3-O4-H11 98°; C2-C3-C5-O6 -109°; C3-C5-O7-C8 -177°; C5-O7-C8-Cl9 -176°; hydrogen bond O4-H···O6 2.14 Å | 1.81 |
| 4 | C2-C3-O4-H11 70°; C2-C3-C5-O6 99°; C3-C5-O7-C8 -178°; C5-O7-C8-Cl9 85° | 2.24 |